**Computed geometry (gas phase, Å, at the energy minimum)**

**CC(=O)COC(=O)[C@H]([C@H](O)/C=N/O)[C@@]1(OC2CCC2)CCCSC1, C16H25NO6S**

Rotational constants (GHz): 0.227, 0.198, 0.141

49
CC(=O)COC(=O)[C@H]([C@H](O)/C=N/O)[C@@]1(OC2CCC2)CCCSC1 C16H25NO6S
H 0.37 -2.07 -1.43
H -2.55 3.00 1.58
H 2.64 -2.24 -0.42
H -3.14 -2.74 -0.87
C 3.47 -0.01 0.65
O -1.97 2.68 0.88
C -3.12 0.81 1.85
H -1.13 2.01 -1.44
C -0.23 -2.81 -1.96
O -1.18 -4.71 -0.87
H -3.38 -0.25 1.92
H -0.43 0.72 1.87
H 1.47 1.99 1.27
H 1.95 -2.69 1.17
C -2.22 -2.69 -0.30
C 2.00 -0.49 0.67
H 3.74 0.87 1.22
H 1.99 3.23 -3.07
O 1.13 -0.15 -0.39
C 0.61 1.62 -2.63
C 0.24 0.95 -0.19
H -0.81 -2.26 -2.71
H 0.24 2.99 0.49
H 3.80 0.11 -0.38
H 1.54 -0.29 1.64
H 0.55 3.73 -2.18
H 4.76 -1.86 0.82
C 3.85 -1.41 1.19
H 3.85 -1.43 2.28
H 1.36 0.84 -2.75
C -1.07 -0.96 0.80
C -0.40 1.21 -1.55
H -0.93 0.31 -1.86
O -0.62 -1.77 1.57
O -1.90 -1.29 -0.21
C 1.29 2.93 -2.29
H -2.64 1.06 -0.18
S 2.27 2.80 -0.78
C -0.84 0.54 0.88
H 0.40 -3.54 -2.45
O -4.46 1.09 3.58
C -1.17 -3.52 -1.03
C 2.51 -1.94 0.62
H 0.07 1.73 -3.58
N -3.60 1.67 2.65
C -2.18 1.29 0.78
H -4.74 1.84 4.11
H -2.36 -3.11 0.69
C 0.97 2.20 0.32

**CC(=O)COC(=O)[C@H]([C@H](O)/C=N\O)[C@@]1(OC2CCC2)CCCSC1, C16H25NO6S**

Rotational constants (GHz): 0.299, 0.184, 0.134

49
CC(=O)COC(=O)[C@H]([C@H](O)/C=N\O)[C@@]1(OC2CCC2)CCCSC1 C16H25NO6S
H -0.91 0.22 -3.10
S 3.20 -2.27 -0.65
C 0.09 0.64 -3.02
O -3.80 0.92 1.37
H 1.77 0.94 1.25
C -1.04 0.75 0.38
O 1.47 0.19 -0.92
C -2.67 2.28 -0.22
O -0.77 1.46 1.32
H 3.93 -0.02 -0.23
H -0.85 -2.61 0.95
H -4.63 3.91 0.71
O 0.29 -2.83 2.96
C 2.20 0.36 -3.28
H -0.86 -0.94 -0.86
C 3.10 -0.73 1.63
H 3.01 -1.69 2.15
H 3.00 -0.32 -3.57
H -2.00 3.10 0.03
C 1.71 -0.14 1.38
C -4.29 3.25 1.50
H 2.62 1.30 -2.93
H 0.67 -3.19 3.76
H 0.03 1.65 -2.61
H -5.13 2.95 2.13
C -3.62 2.03 0.94
N -0.56 -1.83 3.47
H -3.07 -0.87 0.85
H 0.83 -0.27 -4.87
H 1.09 -0.32 2.25
C -1.23 -1.26 2.55
H -1.88 -0.47 2.90
C 1.03 -0.69 0.12
H -3.56 3.79 2.10
O -1.95 1.11 -0.55
C 1.18 -0.15 -2.26
C 3.91 -0.93 0.36
C 1.02 0.60 -4.25
C -1.27 -1.61 1.09
H 1.32 -2.69 0.81
H 3.64 -0.06 2.30
H 1.06 1.49 -4.88
H 0.88 -2.63 -0.89
O -2.63 -1.71 0.70
H -3.25 2.55 -1.10
H 4.93 -1.24 0.59
H 1.03 -1.22 -2.38
C -0.52 -0.64 0.14
C 1.47 -2.14 -0.12